Isomers (calculated, gas phase, 298.15 K)

C13H15N7O3S (±1.4 kJ/mol):

isomer	relative enthalpy (kJ/mol)
NC(=O)CC[C@H]1c2ncnnc2[C@H](OCc2cnns2)[C@@H]1/C=N\O	0.0
NC(=O)CC[C@H]1c2ncnnc2[C@H](OCc2cnns2)[C@@H]1/C=N/O	3.0
NC(=O)CC[C@H]1c2ncnnc2[C@H](OCc2cnns2)[C@H]1/C=N\O	4.6
NC(=O)CC[C@H]1c2ncnnc2[C@@H](OCc2cnns2)[C@H]1/C=N/O	15.3

C9H13NOSi (±0.9 kJ/mol):

isomer	relative enthalpy (kJ/mol)
Nc1ccc(/C=C/[C@H](O)[SiH3])cc1	0.0
Nc1ccc(/C=C\[C@H](O)[SiH3])cc1	6.9

C10H9NO3S (±3 kJ/mol):

isomer	relative enthalpy (kJ/mol)
CC(=O)[C@H]1C(=O)NC(=O)[C@@H]1c1cccs1	0.0
N#CCCC(=O)OC(=O)Cc1cccs1	74.8
N#Cc1ccc(COC(=O)OCS)cc1	81.1
O=C1NC(=O)[C@H](c2cccs2)[C@H]1[C@H]1CO1	121.4
CS(=O)(=O)CC(=O)c1cccc(C#N)c1	131.3
CS(=O)(=O)c1cccc(C(=O)CC#N)c1	141.1
O=C[C@H](S)/C=C/c1ccc([N+](=O)[O-])cc1	409.7
C[S@](=O)C=C=Cc1ccc([N+](=O)[O-])cc1	557.7

C7H9ClO2 (±0.8 kJ/mol):

isomer	relative enthalpy (kJ/mol)
C=C/C=C/C(=O)OCCCl	0.0
C=C/C=C\C(=O)OCCCl	6.5

C11H16OS (±1 kJ/mol):

isomer	relative enthalpy (kJ/mol)
C=C[C@H](CC(C)=O)S/C=C\C1CC1	0.0
C=C[C@H](CC(C)=O)S/C=C/C1CC1	6.6

C11H12FNO (±1 kJ/mol):

isomer	relative enthalpy (kJ/mol)
C=C[C@H](F)N/C=C\Oc1ccccc1	0.0
C=C[C@H](F)N/C=C/Oc1ccccc1	11.6